**Conformers, computed (gas phase, atoms numbered as in the SMILES, hydrogens last, from a machine-learned potential, ±0.4 kJ/mol)**

**CSc1nsnc1NO**

conformer: shape | ΔE (kJ/mol)
1: C1-S2-C3-N4 11°; N6-C7-N8-O9 133°; C7-N8-O9-H14 122° | 0.00
2: C1-S2-C3-N4 9°; N6-C7-N8-O9 -29°; C7-N8-O9-H14 106° | 4.23

14
CSc1nsnc1NO conformer 1, 0.00 kJ/mol
C -0.190 2.603 0.365
S 0.604 1.035 0.749
C -0.240 0.009 -0.379
N -1.016 0.473 -1.335
S -1.644 -0.815 -2.130
N -0.911 -2.005 -1.281
C -0.189 -1.429 -0.351
N 0.450 -2.186 0.632
O 1.805 -1.765 0.779
H 0.237 3.327 1.054
H -1.263 2.532 0.513
H 0.023 2.892 -0.659
H 0.480 -3.154 0.338
H 1.855 -1.518 1.706

14
CSc1nsnc1NO conformer 2, 4.23 kJ/mol
C -1.863 0.684 1.999
S -0.176 0.219 1.585
C -0.281 0.266 -0.155
N -1.310 0.731 -0.824
S -0.957 0.575 -2.419
N 0.532 -0.094 -2.282
C 0.778 -0.216 -1.004
N 1.987 -0.679 -0.489
O 2.638 -1.578 -1.362
H -2.564 -0.027 1.572
H -1.922 0.667 3.084
H -2.074 1.681 1.627
H 1.852 -1.173 0.385
H 3.362 -1.057 -1.718

**CSc1oc(/C(=N\O)O[C@@H](NO)C(C)=O)nc1C(N)=O**

1: C1-S2-C3-O4 -127°; O4-C5-C6-N7 177°; C6-N7-O8-H24 0°; C5-C6-O9-C10 178°; C6-O9-C10-N11 178°; hydrogen bond O8-H···N16 1.83 Å | 0.00
2: C1-S2-C3-O4 1°; O4-C5-C6-N7 -180°; C6-N7-O8-H24 -1°; C5-C6-O9-C10 -162°; C6-O9-C10-N11 143°; hydrogen bond O8-H···N16 1.83 Å | 0.77
3: C1-S2-C3-O4 129°; O4-C5-C6-N7 -178°; C6-N7-O8-H24 0°; C5-C6-O9-C10 170°; C6-O9-C10-N11 168°; hydrogen bond O8-H···N16 1.83 Å | 8.24
4: C1-S2-C3-O4 128°; O4-C5-C6-N7 1°; C6-N7-O8-H24 -179°; C5-C6-O9-C10 180°; C6-O9-C10-N11 177° | 10.57
5: C1-S2-C3-O4 -62°; O4-C5-C6-N7 179°; C6-N7-O8-H24 -1°; C5-C6-O9-C10 -179°; C6-O9-C10-N11 177°; hydrogen bond O8-H···N16 1.82 Å | 10.89